## Bond dissociation enthalpies, calculated (isolated molecules, 298.15 K, some bonds left out, machine-learned potential, ±2 kJ/mol)

### CC(=O)NC(C)=C=O

bond: radicals formed; bond dissociation enthalpy (kJ/mol)
- C-N: acetyl radical, C[C]=O + CC([NH])=C=O; 319
- C-C: CC(=O)N[C]=C=O + methyl radical, [CH3]; 337
- C-C: methyl radical, [CH3] + CC(=C=O)N[C]=O; 377
- C-N: CC([NH])=O + C[C]=C=O; 385
- C-H: [CH2]C(=O)NC(C)=C=O + hydrogen atom, [H]; 419

### CC(=O)NCC(=C=O)S(C)(=O)=O

- C-S: CC(=O)NCC(=C=O)[S](=O)=O + methyl radical, [CH3]; 299
- C-S: CC(=O)NC[C]=C=O + C[S](=O)=O; 312
- C-H: CC(=O)N[CH]C(=C=O)S(C)(=O)=O + hydrogen atom, [H]; 365
- C-N: CC([NH])=O + [CH2]C(=C=O)S(C)(=O)=O; 371
- C-C: methyl radical, [CH3] + CS(=O)(=O)C(=C=O)CN[C]=O; 376
- C-C: [CH2]NC(C)=O + CS(=O)(=O)[C]=C=O; 380
- C-N: acetyl radical, C[C]=O + CS(=O)(=O)C(=C=O)C[NH]; 412
- C-H: [CH2]C(=O)NCC(=C=O)S(C)(=O)=O + hydrogen atom, [H]; 413
- C-H: [CH2]S(=O)(=O)C(=C=O)CNC(C)=O + hydrogen atom, [H]; 434
- N-H: CC(=O)[N]CC(=C=O)S(C)(=O)=O + hydrogen atom, [H]; 455

### CC(=O)NCC(=C=O)[N+](=O)[O-]

- C-N: CC(=O)NC[C]=C=O + O=[N+][O-]; 260
- C-N: CC([NH])=O + [CH2]C(=C=O)[N+](=O)[O-]; 373
- C-H: CC(=O)N[CH]C(=C=O)[N+](=O)[O-] + hydrogen atom, [H]; 375
- C-C: methyl radical, [CH3] + O=[C]NCC(=C=O)[N+](=O)[O-]; 380
- C-C: [CH2]NC(C)=O + O=C=[C][N+](=O)[O-]; 410
- C-H: [CH2]C(=O)NCC(=C=O)[N+](=O)[O-] + hydrogen atom, [H]; 412
- C-N: acetyl radical, C[C]=O + [NH]CC(=C=O)[N+](=O)[O-]; 414
- N-H: CC(=O)[N]CC(=C=O)[N+](=O)[O-] + hydrogen atom, [H]; 464

### CC(=O)NCC(Cl)=C=O

- C-Cl: CC(=O)NC[C]=C=O + chlorine atom, [Cl]; 330
- C-N: CC([NH])=O + [CH2]C(Cl)=C=O; 355
- C-C: [CH2]NC(C)=O + O=C=[C]Cl; 356
- C-H: CC(=O)N[CH]C(Cl)=C=O + hydrogen atom, [H]; 360
- C-C: methyl radical, [CH3] + O=[C]NCC(Cl)=C=O; 374
- C-N: acetyl radical, C[C]=O + [NH]CC(Cl)=C=O; 408
- C-H: [CH2]C(=O)NCC(Cl)=C=O + hydrogen atom, [H]; 411
- N-H: CC(=O)[N]CC(Cl)=C=O + hydrogen atom, [H]; 457